Isomers of C7H9NO3, calculated (gas phase, 298.15 K, from a machine-learned potential, ±0.009 eV)

isomer: enthalpy above the lowest of these (eV)
C=C/C=C/O[C@@H](C=C)[N+](=O)[O-]: 0.000
C=C/C=C\O[C@@H](C=C)[N+](=O)[O-]: 0.024